Conformers of FC(F)(F)[C@@H]1CSC[C@H]2NCC[C@H]12, computed (gas phase, atoms numbered as in the SMILES, hydrogens last, from a machine-learned potential, ±0.4 kJ/mol)

conformer	shape	ΔE (kJ/mol)
1	F1-C2-C5-C6 79°; C2 on C5 axial; N10 on C9 equatorial; C12 on C13 equatorial	0.0
2	F1-C2-C5-C6 69°	10.3